Bond strengths, computed (gas phase, 298.15 K, some bonds left out, ±2 kJ/mol):

C#CCN=CCSC

bond: radicals formed | bond dissociation enthalpy (kJ/mol)
C-H: [C]#CCN=CCSC + hydrogen atom, [H] | 558.1
C-C: [C]#C + [CH2]N=CCSC | 464.2
C-H: C#CCN=[C]CSC + hydrogen atom, [H] | 413.2
C-H: C#CCN=CCS[CH2] + hydrogen atom, [H] | 395.6
C-C: [CH]=NCC#C + [CH2]SC | 353.7
C-H: C#CCN=C[CH]SC + hydrogen atom, [H] | 347.7
C-H: C#C[CH]N=CCSC + hydrogen atom, [H] | 334.5
C-S: C#CCN=CC[S] + methyl radical, [CH3] | 315.8
C-S: C#CCN=C[CH2] + C[S] | 266.1
C-N: C#C[CH2] + CSCC=[N] | 260.8

O=C1CC(F)CCN1O

C-F: O=C1C[CH]CCN1O + fluorine atom, [F] | 477.8
C-H: O=C1CC(F)[CH]CN1O + hydrogen atom, [H] | 425.6
C-H: O=C1C[C](F)CCN1O + hydrogen atom, [H] | 415.6
C-H: O=C1[CH]C(F)CCN1O + hydrogen atom, [H] | 402.3
C-H: O=C1CC(F)C[CH]N1O + hydrogen atom, [H] | 386.6
O-H: [O]N1CCC(F)CC1=O + hydrogen atom, [H] | 351.6
N-O: O=C1CC(F)CC[N]1 + hydroxyl radical, [OH] | 301.1

COC(C)(OC)C(F)F

C-F: COC(C)([CH]F)OC + fluorine atom, [F] | 502.1
C-H: [CH2]C(OC)(OC)C(F)F + hydrogen atom, [H] | 434.1
C-H: COC(C)(OC)[C](F)F + hydrogen atom, [H] | 425.9
C-H: [CH2]OC(C)(OC)C(F)F + hydrogen atom, [H] | 404.4
C-C: CO[C](C)OC + F[CH]F | 375.0
C-C: CO[C](OC)C(F)F + methyl radical, [CH3] | 371.2
C-O: methoxy radical, C[O] + CO[C](C)C(F)F | 365.9
C-O: methyl radical, [CH3] + COC(C)([O])C(F)F | 354.9

CCC1CN(F)CCO1

C-H: [CH2]CC1CN(F)CCO1 + hydrogen atom, [H] | 425.6
C-H: C[CH]C1CN(F)CCO1 + hydrogen atom, [H] | 419.3
C-H: CCC1CN(F)C[CH]O1 + hydrogen atom, [H] | 407.2
C-H: CC[C]1CN(F)CCO1 + hydrogen atom, [H] | 403.4
C-C: methyl radical, [CH3] + [CH2]C1CN(F)CCO1 | 380.9
C-C: ethyl radical, [CH2]C + FN1C[CH]OCC1 | 372.3
F-N: CCC1C[N]CCO1 + fluorine atom, [F] | 298.5

NC(=O)n1cccn1

C-H: NC(=O)n1[c]ccn1 + hydrogen atom, [H] | 509.4
C-H: NC(=O)n1c[c]cn1 + hydrogen atom, [H] | 505.8
C-H: NC(=O)n1cc[c]n1 + hydrogen atom, [H] | 490.4
C-N: amino radical, [NH2] + O=[C]n1cccn1 | 448.8
C-N: N[C]=O + C1=C[N]N=C1 | 425.6

[C-]#[N+]CC=O

C-H: [C-]#[N+]C[C]=O + hydrogen atom, [H] | 380.4
C-H: [C-]#[N+][CH]C=O + hydrogen atom, [H] | 364.2
C-C: [C-]#[N+][CH2] + formyl radical, [CH]=O | 312.1

Nc1cncnn1

C-H: Nc1cn[c]nn1 + hydrogen atom, [H] | 466.8
C-N: amino radical, [NH2] + [c]1cncnn1 | 445.8
C-H: Nc1[c]ncnn1 + hydrogen atom, [H] | 431.4
N-H: [NH]c1cncnn1 + hydrogen atom, [H] | 405.8

O=COc1ncccn1

C-H: O=COc1nc[c]cn1 + hydrogen atom, [H] | 484.0
C-H: O=COc1n[c]ccn1 + hydrogen atom, [H] | 449.8
C-O: [O]C=O + [c]1ncccn1 | 431.4
C-H: O=[C]Oc1ncccn1 + hydrogen atom, [H] | 406.8
C-O: formyl radical, [CH]=O + [O]c1ncccn1 | 360.7